Calculated geometry (gas phase, Å, at the energy minimum)

F[C@@]1(S)[C@H]2CCS[C@H]21, C5H7FS2

Rotational constants (GHz): 2.929, 1.032, 0.972

15
F[C@@]1(S)[C@H]2CCS[C@H]21 C5H7FS2
F -0.697 -1.596 -0.650
C 0.241 -1.226 0.274
S 1.261 -2.563 0.819
C 0.901 0.109 0.097
C 0.363 1.078 -0.932
C -1.162 1.169 -0.804
S -1.575 0.856 0.938
C -0.105 -0.107 1.214
H 0.350 -3.124 1.625
H 1.953 0.174 0.338
H 0.638 0.788 -1.946
H 0.810 2.050 -0.727
H -1.651 0.424 -1.422
H -1.535 2.155 -1.068
H 0.207 -0.187 2.244

C#C[C@H]1O[C@H]2CNC[C@@]2(Br)[C@H](C#N)[C@H]1[C@H](O)[C@H]1CCCOOC1, C16H21BrN2O4

Rotational constants (GHz): 0.374, 0.143, 0.132

44
C#C[C@H]1O[C@H]2CNC[C@@]2(Br)[C@H](C#N)[C@H]1[C@H](O)[C@H]1CCCOOC1 C16H21BrN2O4
C -1.094 -0.990 -3.507
C -1.239 -1.137 -2.321
C -1.413 -1.321 -0.882
O -0.744 -2.524 -0.505
C -1.314 -3.019 0.690
C -0.402 -4.087 1.294
N 0.248 -3.395 2.407
C -0.819 -2.615 3.021
C -1.397 -1.921 1.788
Br -3.235 -1.356 2.114
C -0.539 -0.718 1.370
C -0.586 0.312 2.408
N -0.629 1.121 3.235
C -0.883 -0.146 -0.022
C 0.336 0.531 -0.673
O 1.409 -0.394 -0.796
C 0.893 1.748 0.068
C 2.198 2.240 -0.583
C 2.082 2.612 -2.062
C 1.466 3.987 -2.314
O 0.640 4.451 -1.261
O -0.421 3.479 -1.071
C -0.140 2.860 0.180
H -0.972 -0.860 -4.555
H -2.484 -1.440 -0.686
H -2.311 -3.409 0.474
H -1.014 -4.934 1.625
H 0.320 -4.434 0.559
H 0.688 -4.028 3.058
H -0.439 -1.908 3.756
H -1.600 -3.228 3.487
H 0.486 -1.100 1.322
H -1.694 0.578 0.064
H 0.009 0.859 -1.663
H 1.113 -1.149 -1.312
H 1.152 1.447 1.087
H 2.561 3.099 -0.014
H 2.936 1.448 -0.483
H 3.078 2.606 -2.508
H 1.514 1.847 -2.591
H 0.912 4.007 -3.255
H 2.235 4.760 -2.350
H -1.106 2.497 0.529
H 0.196 3.625 0.879

O/C(=C/Oc1ccccc1)CC(F)F, C10H10F2O2

Rotational constants (GHz): 1.696, 0.278, 0.251

24
O/C(=C/Oc1ccccc1)CC(F)F C10H10F2O2
O 0.008 -3.089 1.243
C -0.229 -2.059 0.371
C -0.428 -0.840 0.873
O -0.690 0.223 0.041
C 0.008 1.382 0.282
C 1.175 1.424 1.034
C 1.822 2.646 1.211
C 1.318 3.805 0.639
C 0.152 3.743 -0.122
C -0.508 2.537 -0.300
C -0.209 -2.361 -1.093
C -1.426 -3.137 -1.525
F -1.472 -4.334 -0.851
F -1.350 -3.437 -2.842
H -0.336 -3.900 0.858
H -0.429 -0.646 1.937
H 1.584 0.520 1.461
H 2.730 2.680 1.797
H 1.827 4.747 0.779
H -0.248 4.639 -0.575
H -1.417 2.469 -0.880
H -0.186 -1.431 -1.656
H 0.671 -2.955 -1.345
H -2.367 -2.625 -1.338

C[C@H](Oc1ccccc1Cl)[C@@H](O)c1nncc2ccccc12, C17H15ClN2O2

Rotational constants (GHz): 0.409, 0.214, 0.167

37
C[C@H](Oc1ccccc1Cl)[C@@H](O)c1nncc2ccccc12 C17H15ClN2O2
C 1.692 -1.677 -1.767
C 0.466 -1.741 -0.888
O -0.418 -0.723 -1.359
C -1.738 -0.816 -1.077
C -2.341 -1.852 -0.363
C -3.715 -1.843 -0.139
C -4.505 -0.807 -0.614
C -3.913 0.235 -1.320
C -2.546 0.231 -1.545
Cl -1.820 1.531 -2.418
C 0.772 -1.567 0.617
O 1.296 -2.783 1.089
C 1.736 -0.428 0.881
N 2.975 -0.820 1.038
N 3.986 0.071 1.230
C 3.691 1.343 1.255
C 2.378 1.868 1.129
C 2.098 3.248 1.205
C 0.799 3.681 1.107
C -0.250 2.754 0.940
C 0.006 1.406 0.858
C 1.336 0.942 0.942
H 2.088 -0.663 -1.793
H 1.437 -1.976 -2.781
H 2.462 -2.343 -1.382
H -0.006 -2.720 -0.990
H -1.749 -2.667 0.024
H -4.161 -2.656 0.416
H -5.571 -0.802 -0.440
H -4.502 1.055 -1.704
H -0.165 -1.370 1.142
H 2.247 -2.629 1.198
H 4.530 2.014 1.398
H 2.911 3.947 1.343
H 0.573 4.736 1.165
H -1.268 3.109 0.871
H -0.811 0.713 0.730

CN(C)c1nccc(C=O)n1, C7H9N3O

Rotational constants (GHz): 2.400, 0.729, 0.564

20
CN(C)c1nccc(C=O)n1 C7H9N3O
C -2.396 -0.090 0.329
N -1.144 -0.528 0.914
C -1.188 -1.681 1.791
C 0.026 -0.188 0.315
N 1.146 -0.795 0.756
C 2.287 -0.406 0.198
C 2.359 0.561 -0.795
C 1.142 1.095 -1.189
C 1.056 2.132 -2.261
O 2.023 2.596 -2.814
N -0.026 0.737 -0.663
H -3.178 -0.199 1.076
H -2.324 0.950 0.033
H -2.663 -0.681 -0.552
H -1.198 -2.619 1.229
H -0.323 -1.684 2.443
H -2.094 -1.620 2.388
H 3.181 -0.898 0.560
H 3.283 0.876 -1.252
H 0.028 2.442 -2.506